Computed electron affinities of radicals (isolated molecules, 298.15 K, from a machine-learned potential, ±2 kJ/mol):

{"radical": "COCC#C[CH]C#N", "anion": "COCC#C[CH-]C#N", "electron_affinity_kj_per_mol": 213.1}
{"radical": "CSc1cccc([N]CC(C)(C)C)c1", "anion": "CSc1cccc([N-]CC(C)(C)C)c1", "electron_affinity_kj_per_mol": 182.3}
{"radical": "[C]#CCC=S", "anion": "[C-]#CCC=S", "electron_affinity_kj_per_mol": 319.8}
{"radical": "[CH2]C(=O)Oc1ccc(-c2ccccc2)s1", "anion": "[CH2-]C(=O)Oc1ccc(-c2ccccc2)s1", "electron_affinity_kj_per_mol": 234.3}
{"radical": "[N-]=[N+]=N[CH]C(=O)CS", "anion": "[N-]=[N+]=N[CH-]C(=O)CS", "electron_affinity_kj_per_mol": 212.4}
{"radical": "[N-]=[N+]=NCC(=O)[CH]S", "anion": "[N-]=[N+]=NCC(=O)[CH-]S", "electron_affinity_kj_per_mol": 205.3}
{"radical": "[N-]=[N+]=NCC(=O)C[S]", "anion": "[N-]=[N+]=NCC(=O)C[S-]", "electron_affinity_kj_per_mol": 276.0}
{"radical": "CC([O])C(O)C1CCC1", "anion": "CC([O-])C(O)C1CCC1", "electron_affinity_kj_per_mol": 246.1}
{"radical": "CC(O)C([O])C1CCC1", "anion": "CC(O)C([O-])C1CCC1", "electron_affinity_kj_per_mol": 251.5}
{"radical": "[CH2]C(=O)Nc1cccc(C(=O)OCC(F)(F)F)c1", "anion": "[CH2-]C(=O)Nc1cccc(C(=O)OCC(F)(F)F)c1", "electron_affinity_kj_per_mol": 213.8}
{"radical": "CC(=O)[N]c1cccc(C(=O)OCC(F)(F)F)c1", "anion": "CC(=O)[N-]c1cccc(C(=O)OCC(F)(F)F)c1", "electron_affinity_kj_per_mol": 295.2}
{"radical": "O=C(O)[C]1CC(CO)C(=O)O1", "anion": "O=C(O)[C-]1CC(CO)C(=O)O1", "electron_affinity_kj_per_mol": 196.7}
{"radical": "[O]C(=O)C1CC(CO)C(=O)O1", "anion": "O=C1OC(C(=O)[O-])CC1CO", "electron_affinity_kj_per_mol": 418.1}
{"radical": "O=C1OC(C(=O)O)C[C]1CO", "anion": "O=C1OC(C(=O)O)C[C-]1CO", "electron_affinity_kj_per_mol": 252.6}
{"radical": "[O]CC1CC(C(=O)O)OC1=O", "anion": "O=C1OC(C(=O)O)CC1C[O-]", "electron_affinity_kj_per_mol": 276.3}
{"radical": "CSC=CC[NH]", "anion": "CSC=CC[NH-]", "electron_affinity_kj_per_mol": 95.2}